# Enthalpies of isomers (calculated, isolated molecules, 298.15 K)

## C10H14S (±0.2 kcal/mol)

isomer	ΔH relative to the lowest isomer listed (kcal/mol)
C=CC(C=C)S/C=C\C1CC1	0.0
C=CC(C=C)S/C=C/C1CC1	0.4

## C16H31N3OS (±0.9 kcal/mol)

isomer	ΔH relative to the lowest isomer listed (kcal/mol)
CS[C@H]1CC[C@H](NC[C@]23CCCC[C@H]2CNCO3)CNC1	5.0
CC(C)(C)[C@]12OCCC[C@H]1N[C@@H](N[C@H]1CCSC1)[C@H]2CN	0.0

## C10H11NO (±0.2 kcal/mol)

isomer	ΔH relative to the lowest isomer listed (kcal/mol)
C=C/C=C(\C(=C)C)C(=O)CC#N	0.0
C=C/C=C(/C(=C)C)C(=O)CC#N	0.7

## C14H25F3NO4PS (±0.3 kcal/mol)

isomer	ΔH relative to the lowest isomer listed (kcal/mol)
CC[C@H]1C[C@](C)(OC(F)(F)F)[C@@](O)(S)C[C@H]1[C@@H](OC(N)=O)P(C)C	4.4
CC[C@H]1C[C@](C)(OC(F)(F)F)[C@](O)(S)C[C@H]1[C@@H](OC(N)=O)P(C)C	5.2
CC[C@H]1C[C@](C)(OC(F)(F)F)[C@@](O)(S)C[C@H]1[C@H](OC(N)=O)P(C)C	2.8
CC[C@H]1C[C@](C)(OC(F)(F)F)[C@@](O)(S)C[C@@H]1[C@H](OC(N)=O)P(C)C	0.0

## C3H7BNO2P (±0.4 kcal/mol)

isomer	ΔH relative to the lowest isomer listed (kcal/mol)
N#CCC[P@H]B(O)O	7.9
N#CC[P@H]CB(O)O	0.0

## C10H19NO2S2 (±0.2 kcal/mol)

isomer	ΔH relative to the lowest isomer listed (kcal/mol)
O=S(=O)([C@H]1CCCNC1)[C@@H]1CCCCS1	1.9
O=S(=O)([C@H]1CCCNC1)[C@H]1CCCCS1	0.0